# Calculated enthalpies of isomers (isolated molecules, 298.15 K)

## C8H11N3O3S (±3 kJ/mol)

| isomer | enthalpy above the lowest of these (kJ/mol) |
| --- | --- |
| CS(=O)(=O)[C@H]1CNc2cnc(O)nc2C1 | 0 |
| NCc1ncccc1[C@H](C=O)S(N)(=O)=O | 61 |
| O=COCCc1nnccc1SCNO | 281 |
| O=S(=O)(N[C@@]12CN[C@@H]1NC2)c1ccco1 | 324 |

## C10H12O (±2 kJ/mol)

| isomer | enthalpy above the lowest of these (kJ/mol) |
| --- | --- |
| Oc1cccc2c1CCCC2 | 0 |
| CC(C)c1ccc(C=O)cc1 | 35 |
| COC[C@H]1C=CC2=CC=C[C@H]21 | 242 |
| C#C[C@H]1CCC(=O)[C@H](C=C)C1 | 248 |
| C#C/C=C/OCC(=C)C(=C)C | 389 |

## C11H10O (±2 kJ/mol)

| isomer | enthalpy above the lowest of these (kJ/mol) |
| --- | --- |
| C1=C[C@@H]2[C@H]1[C@@H]2Oc1ccccc1 | 0 |
| CC#C[C@H]1[C@H]2[C@H](c3ccco3)[C@@H]12 | 103 |
| C#CC[C@@H]1[C@H]2[C@H](c3ccco3)[C@@H]12 | 119 |

## C7H13FN2OS (±2 kJ/mol)

| isomer | enthalpy above the lowest of these (kJ/mol) |
| --- | --- |
| CC(=O)N[C@]1(CF)CCNCS1 | 0 |
| C=C[C@H]1O[C@H](F)[C@](N)(CN)CS1 | 80 |

## C18H22N2OS (±1.3 kJ/mol)

| isomer | enthalpy above the lowest of these (kJ/mol) |
| --- | --- |
| CC[C@H]1Cc2ncc(Sc3ccccc3NO)cc2[C@H](C)C1 | 0 |
| CC[C@H]1Cc2ncc(Sc3ccccc3NO)cc2[C@@H](C)C1 | 2 |

## C8H9N3O3 (±1 kJ/mol)

| isomer | enthalpy above the lowest of these (kJ/mol) |
| --- | --- |
| N/C(Cc1ccc([N+](=O)[O-])cc1)=N\O | 0 |
| N/C(Cc1ccc([N+](=O)[O-])cc1)=N/O | 18 |